**Calculated conformers (gas phase, atoms numbered as in the SMILES, hydrogens last, ±0.1 kcal/mol)**

**CC(=O)C[C@@H]1O[C@H]1[S@](C)=O**

conformer: shape, energy above the lowest (kcal/mol)
1: C1-C2-C4-C5 166°; C2-C4-C5-O6 150°; O6-C7-S8-C9 165°, 0.00
2: C1-C2-C4-C5 166°; C2-C4-C5-O6 -86°; O6-C7-S8-C9 -72°, 0.83
3: C1-C2-C4-C5 92°; C2-C4-C5-O6 -76°; O6-C7-S8-C9 -70°, 1.18
4: C1-C2-C4-C5 -64°; C2-C4-C5-O6 159°; O6-C7-S8-C9 -77°, 1.28
5: C1-C2-C4-C5 -176°; C2-C4-C5-O6 169°; O6-C7-S8-C9 -67°, 1.54

**CCNC(=O)[C@@H](N)CCO**

1: C1-C2-N3-C4 81°; C2-N3-C4-O5 3°; N3-C4-C6-N7 -20°; C4-C6-N7-H18 -82°; C4-C6-C8-C9 47°; hydrogen bond O10-H···O5 1.99 Å, 0.00
2: C1-C2-N3-C4 -157°; C2-N3-C4-O5 4°; N3-C4-C6-N7 -20°; C4-C6-N7-H18 166°; C4-C6-C8-C9 65°; hydrogen bond O10-H···O5 1.89 Å, 1.33
3: C1-C2-N3-C4 82°; C2-N3-C4-O5 0°; N3-C4-C6-N7 8°; C4-C6-N7-H18 -152°; C4-C6-C8-C9 68°; hydrogen bond N3-H···N7 2.10 Å; hydrogen bond O10-H···O5 1.79 Å, 1.44
4: C1-C2-N3-C4 84°; C2-N3-C4-O5 2°; N3-C4-C6-N7 11°; C4-C6-N7-H18 -150°; C4-C6-C8-C9 -57°; hydrogen bond N3-H···N7 2.12 Å; hydrogen bond N7-H···O10 2.10 Å, 2.00
5: C1-C2-N3-C4 -169°; C2-N3-C4-O5 -2°; N3-C4-C6-N7 153°; C4-C6-N7-H18 41°; C4-C6-C8-C9 176°; hydrogen bond O10-H···N7 1.97 Å, 2.89

**C=C(CO/C=C/COC)C(=O)O**

1: C1-C2-C3-O4 1°; C2-C3-O4-C5 -180°; C3-O4-C5-C6 1°; C5-C6-C7-O8 116°; C6-C7-O8-C9 177°, 0.00
2: C1-C2-C3-O4 3°; C2-C3-O4-C5 83°; C3-O4-C5-C6 -7°; C5-C6-C7-O8 -117°; C6-C7-O8-C9 -176°, 0.88
3: C1-C2-C3-O4 1°; C2-C3-O4-C5 179°; C3-O4-C5-C6 1°; C5-C6-C7-O8 -14°; C6-C7-O8-C9 -81°, 1.29
4: C1-C2-C3-O4 0°; C2-C3-O4-C5 177°; C3-O4-C5-C6 170°; C5-C6-C7-O8 -117°; C6-C7-O8-C9 69°, 1.78
5: C1-C2-C3-O4 6°; C2-C3-O4-C5 82°; C3-O4-C5-C6 -6°; C5-C6-C7-O8 15°; C6-C7-O8-C9 80°, 2.19

**C=C(CO/C=C\COC)C(=O)O**

1: C1-C2-C3-O4 4°; C2-C3-O4-C5 80°; C3-O4-C5-C6 -173°; C5-C6-C7-O8 125°; C6-C7-O8-C9 -69°, 0.00
2: C1-C2-C3-O4 2°; C2-C3-O4-C5 -177°; C3-O4-C5-C6 -168°; C5-C6-C7-O8 117°; C6-C7-O8-C9 -71°, 0.42
3: C1-C2-C3-O4 2°; C2-C3-O4-C5 81°; C3-O4-C5-C6 -155°; C5-C6-C7-O8 97°; C6-C7-O8-C9 179°, 0.67
4: C1-C2-C3-O4 3°; C2-C3-O4-C5 80°; C3-O4-C5-C6 -177°; C5-C6-C7-O8 -131°; C6-C7-O8-C9 -178°, 0.72
5: C1-C2-C3-O4 -110°; C2-C3-O4-C5 73°; C3-O4-C5-C6 -152°; C5-C6-C7-O8 113°; C6-C7-O8-C9 -72°, 0.86

**CN(C)C(=O)N(C)N[C@@]12CCC[C@@H]1C[C@@H](OC(F)(F)F)CS2**

1: C1-N2-C4-O5 150°; N2-C4-N6-C7 -55°; C4-N6-N8-C9 -101°; N6-N8-C9-C10 53°; C14-C15-O16-C17 -135°; N8 on C9 axial; C10 on C9 equatorial; C12 on C13 axial; O16 on C15 equatorial; hydrogen bond N8-H···O5 2.07 Å, 0.00
2: C1-N2-C4-O5 2°; N2-C4-N6-C7 65°; C4-N6-N8-C9 100°; N6-N8-C9-C10 72°; C14-C15-O16-C17 -146°; hydrogen bond N8-H···O5 2.07 Å, 0.92
3: C1-N2-C4-O5 -156°; N2-C4-N6-C7 64°; C4-N6-N8-C9 101°; N6-N8-C9-C10 71°; C14-C15-O16-C17 -132°; hydrogen bond N8-H···O5 2.07 Å, 0.96
4: C1-N2-C4-O5 152°; N2-C4-N6-C7 -58°; C4-N6-N8-C9 -103°; N6-N8-C9-C10 -67°; C14-C15-O16-C17 -136°; N8 on C9 axial; C10 on C9 equatorial; C12 on C13 axial; O16 on C15 equatorial; hydrogen bond N8-H···O5 2.09 Å, 1.88
5: C1-N2-C4-O5 3°; N2-C4-N6-C7 54°; C4-N6-N8-C9 105°; N6-N8-C9-C10 -168°; C14-C15-O16-C17 -104°; hydrogen bond N8-H···O5 2.03 Å, 3.90

**CN(C)C(=O)N(C)N[C@@]12CCC[C@H]1C[C@H](OC(F)(F)F)CS2**

1: C1-N2-C4-O5 3°; N2-C4-N6-C7 64°; C4-N6-N8-C9 103°; N6-N8-C9-C10 68°; C14-C15-O16-C17 109°; N8 on C9 axial; C10 on C9 equatorial; C12 on C13 equatorial; O16 on C15 axial; hydrogen bond N8-H···O5 2.06 Å, 0.00
2: C1-N2-C4-O5 3°; N2-C4-N6-C7 64°; C4-N6-N8-C9 103°; N6-N8-C9-C10 69°; C14-C15-O16-C17 166°; N8 on C9 axial; C10 on C9 equatorial; C12 on C13 equatorial; O16 on C15 axial; hydrogen bond N8-H···O5 2.06 Å, 0.59
3: C1-N2-C4-O5 149°; N2-C4-N6-C7 -53°; C4-N6-N8-C9 -104°; N6-N8-C9-C10 58°; C14-C15-O16-C17 128°; N8 on C9 axial; C10 on C9 equatorial; C12 on C13 equatorial; O16 on C15 axial; hydrogen bond N8-H···O5 2.05 Å, 1.25
4: C1-N2-C4-O5 -157°; N2-C4-N6-C7 65°; C4-N6-N8-C9 102°; N6-N8-C9-C10 77°; C14-C15-O16-C17 108°; hydrogen bond N8-H···O5 2.04 Å, 3.48